Electron affinities of radicals, calculated (gas phase, 298.15 K, ±0.5 kcal/mol):

| radical | anion | electron affinity (kcal/mol) |
| --- | --- | --- |
| [CH2]C(=O)NC(N)C(=O)NCC=O | [CH2-]C(=O)NC(N)C(=O)NCC=O | 52.3 |
| CC(=O)[N]C(N)C(=O)NCC=O | CC(=O)[N-]C(N)C(=O)NCC=O | 81.1 |
| CC(=O)N[C](N)C(=O)NCC=O | CC(=O)N[C-](N)C(=O)NCC=O | 35.3 |
| CC(=O)NC([NH])C(=O)NCC=O | CC(=O)NC([NH-])C(=O)NCC=O | 49.2 |
| CC(=O)NC(N)C(=O)[N]CC=O | CC(=O)NC(N)C(=O)[N-]CC=O | 83.6 |
| CC(=O)NC(N)C(=O)N[CH]C=O | CC(=O)NC(N)C(=O)N[CH-]C=O | 52.1 |